Calculated deprotonation enthalpies (gas phase, 298.15 K, from a machine-learned potential, ±2 kJ/mol):

CC(=O)NC1CC(=O)N(Br)C1:

ion formed: atom | deprotonation enthalpy (kJ/mol)
- CC(=O)[N-]C1CC(=O)N(Br)C1: N | 1441
- CC(=O)NC1[CH-]C(=O)N(Br)C1: C | 1476
- [CH2-]C(=O)NC1CC(=O)N(Br)C1: C | 1527

O=CCSCF:

- O=C[CH-]SCF: C | 1456

CC(=O)CCC(C=O)N(C)C:

- CC(=O)CC[C-](C=O)N(C)C: C | 1489
- CC(=O)[CH-]CC(C=O)N(C)C: C | 1507
- [CH2-]C(=O)CCC(C=O)N(C)C: C | 1512

Fc1ccc(-c2ccn[nH]2)cc1:

- Fc1ccc(-c2ccn[n-]2)cc1: N | 1439

CC(C=Cc1ccc([Si](C)(C)C)c(S(N)(=O)=O)c1)C1CC(Cl)C1:

- CC(C=Cc1ccc([Si](C)(C)C)c(S([NH-])(=O)=O)c1)C1CC(Cl)C1: N | 1403